Conformers (computed, isolated molecules, atoms numbered as in the SMILES, hydrogens last, ±0.004 eV):

NC[C@@]12CCCC[C@H]1CCCC2

conformer: shape | energy above the lowest (eV)
1: H13-N1-C2-C3 -168°; N1-C2-C3-C4 63°; C2 on C3 axial; C12 on C3 equatorial; C9 on C8 equatorial; C2 on C3 axial; C4 on C3 equatorial; C7 on C8 equatorial | 0.000
2: H13-N1-C2-C3 -168°; N1-C2-C3-C4 -61°; C2 on C3 axial; C12 on C3 equatorial; C9 on C8 equatorial; C2 on C3 axial; C4 on C3 equatorial; C7 on C8 equatorial | 0.169
3: H13-N1-C2-C3 58°; N1-C2-C3-C4 169°; C2 on C3 axial; C12 on C3 equatorial; C9 on C8 equatorial; C2 on C3 axial; C4 on C3 equatorial; C7 on C8 equatorial | 0.215
4: H13-N1-C2-C3 169°; N1-C2-C3-C4 55° | 0.237
5: H13-N1-C2-C3 165°; N1-C2-C3-C4 -56° | 0.339

NC[C@@]12CCCC[C@@H]1CCCC2

1: H13-N1-C2-C3 57°; N1-C2-C3-C4 60°; C2 on C3 axial; C12 on C3 equatorial; C9 on C8 axial; C2 on C3 equatorial; C4 on C3 axial; C7 on C8 equatorial | 0.000
2: H13-N1-C2-C3 166°; N1-C2-C3-C4 176°; C2 on C3 equatorial; C12 on C3 axial; C9 on C8 equatorial; C2 on C3 axial; C4 on C3 equatorial; C7 on C8 axial | 0.164
3: H13-N1-C2-C3 63°; N1-C2-C3-C4 69° | 0.203
4: H13-N1-C2-C3 -78°; N1-C2-C3-C4 -59° | 0.237
5: H13-N1-C2-C3 -77°; N1-C2-C3-C4 -171° | 0.307

CNc1nnc(C(=O)Nc2nn[nH]n2)c2cncc(C(F)(F)F)c12

1: C1-N2-C3-N4 -2°; N5-C6-C7-O8 173°; C6-C7-N9-C10 179°; C7-N9-C10-N11 -178°; C18-C19-C20-F21 -4° | 0.000
2: C1-N2-C3-N4 -2°; N5-C6-C7-O8 169°; C6-C7-N9-C10 177°; C7-N9-C10-N11 23°; C18-C19-C20-F21 115° | 0.069

CN(C)[C@](N)(C#N)C[Si](C)(C)C

1: C1-N2-C4-N5 60°; N2-C4-N5-H19 -65°; N2-C4-C8-Si9 -166°; C4-C8-Si9-C10 81° | 0.000
2: C1-N2-C4-N5 -65°; N2-C4-N5-H19 -177°; N2-C4-C8-Si9 165°; C4-C8-Si9-C10 157° | 0.021
3: C1-N2-C4-N5 175°; N2-C4-N5-H19 165°; N2-C4-C8-Si9 -50°; C4-C8-Si9-C10 -48° | 0.023
4: C1-N2-C4-N5 -176°; N2-C4-N5-H19 69°; N2-C4-C8-Si9 -167°; C4-C8-Si9-C10 76° | 0.066

CN[C@]1(C(=O)NC[C@@H](CO)C(=O)n2nnc3ccccc32)CO1

1: C1-N2-C3-C4 -61°; N2-C3-C4-O5 -40°; C3-C4-N6-C7 173°; C4-N6-C7-C8 -88°; N6-C7-C8-C9 -63° | 0.000
2: C1-N2-C3-C4 88°; N2-C3-C4-O5 -167°; C3-C4-N6-C7 -180°; C4-N6-C7-C8 81°; N6-C7-C8-C9 164° | 0.086
3: C1-N2-C3-C4 83°; N2-C3-C4-O5 -164°; C3-C4-N6-C7 173°; C4-N6-C7-C8 -78°; N6-C7-C8-C9 174° | 0.125
4: C1-N2-C3-C4 -60°; N2-C3-C4-O5 -42°; C3-C4-N6-C7 179°; C4-N6-C7-C8 -91°; N6-C7-C8-C9 176°; hydrogen bond N6-H···O23 2.11 Å | 0.176
5: C1-N2-C3-C4 -78°; N2-C3-C4-O5 165°; C3-C4-N6-C7 177°; C4-N6-C7-C8 -170°; N6-C7-C8-C9 -52°; hydrogen bond N6-H···O10 2.12 Å | 0.187

CC(C)(C)CNC(=O)OCCN

1: C1-C2-C5-N6 -62°; C2-C5-N6-C7 101°; C5-N6-C7-O8 1°; N6-C7-O9-C10 180°; C7-O9-C10-C11 -177° | 0.000
2: C1-C2-C5-N6 -61°; C2-C5-N6-C7 -102°; C5-N6-C7-O8 -3°; N6-C7-O9-C10 177°; C7-O9-C10-C11 -83° | 0.020
3: C1-C2-C5-N6 -61°; C2-C5-N6-C7 -101°; C5-N6-C7-O8 -1°; N6-C7-O9-C10 179°; C7-O9-C10-C11 -178° | 0.036
4: C1-C2-C5-N6 -60°; C2-C5-N6-C7 -100°; C5-N6-C7-O8 -1°; N6-C7-O9-C10 -179°; C7-O9-C10-C11 81° | 0.042
5: C1-C2-C5-N6 -178°; C2-C5-N6-C7 -103°; C5-N6-C7-O8 -179°; N6-C7-O9-C10 -180°; C7-O9-C10-C11 -84° | 0.051